Conformers of N#Cc1ccc(C(=N)CCO)cc1 (calculated, isolated molecules, atoms numbered as in the SMILES, hydrogens last, ±0.004 eV):

{"conformer": "1", "shape": "C5-C6-C7-N8 31°; C6-C7-C9-C10 169°; C7-C9-C10-O11 66°; C9-C10-O11-H21 -64°; hydrogen bond O11-H···N8 2.10 Å", "energy_above_the_lowest_ev": 0.000}
{"conformer": "2", "shape": "C5-C6-C7-N8 -143°; C6-C7-C9-C10 -177°; C7-C9-C10-O11 -63°; C9-C10-O11-H21 66°; hydrogen bond O11-H···N8 2.12 Å", "energy_above_the_lowest_ev": 0.011}
{"conformer": "3", "shape": "C5-C6-C7-N8 5°; C6-C7-C9-C10 -84°; C7-C9-C10-O11 -63°; C9-C10-O11-H21 66°", "energy_above_the_lowest_ev": 0.074}
{"conformer": "4", "shape": "C5-C6-C7-N8 15°; C6-C7-C9-C10 -99°; C7-C9-C10-O11 65°; C9-C10-O11-H21 -75°", "energy_above_the_lowest_ev": 0.115}
{"conformer": "5", "shape": "C5-C6-C7-N8 41°; C6-C7-C9-C10 -119°; C7-C9-C10-O11 60°; C9-C10-O11-H21 -85°", "energy_above_the_lowest_ev": 0.121}